Reaction thermochemistry (computed, gas phase, 298.15 K, from a machine-learned potential, ±3 kJ/mol)

| reaction | ΔH (kJ/mol) |
| --- | --- |
| OB(O)c1nncs1 + O[N+](=O)[O-] ⇌ O=[N+]([O-])c1nnc(B(O)O)s1 + O | -109.2 |